Calculated geometry and vibrations of C[C@H]([C@H]1CCC[C@@H]2CCO[C@H]21)n1cc(Cc2cncnc2)nc1Cl, C18H23ClN4O (isolated molecules, Å, at the energy minimum):

Vibrational wavenumbers, cm⁻¹: 14, 23, 36, 63, 65, 74, 104, 138, 141, 160, 171, 180, 206, 222, 234, 242, 269, 291, 318, 332, 340, 354, 402, 409, 440, 447, 465, 499, 521, 537, 580, 628, 639, 647, 667, 676, 688, 741, 752, 790, 796, 803, 823, 847, 867, 880, 890, 906, 927, 948, 949, 990, 995, 999, 1009, 1014, 1017, 1024, 1065, 1074, 1088, 1099, 1100, 1122, 1126, 1130, 1140, 1150, 1163, 1176, 1195, 1198, 1211, 1217, 1235, 1242, 1251, 1263, 1277, 1285, 1299, 1316, 1329, 1336, 1345, 1356, 1370, 1377, 1379, 1381, 1382, 1396, 1400, 1411, 1416, 1418, 1437, 1447, 1459, 1468, 1488, 1489, 1494, 1496, 1501, 1503, 1506, 1518, 1534, 1602, 1607, 1635, 2916, 3013, 3016, 3030, 3042, 3043, 3044, 3050, 3052, 3065, 3071, 3076, 3079, 3087, 3090, 3091, 3120, 3126, 3150, 3159, 3160, 3191, 3285
Zero-point energy: 248.8 kcal/mol
Entropy at 298.15 K (vibrations below 60 cm^-1 counted as 60): 626.1 J/(mol K)
Rotational constants (GHz): 0.333, 0.193, 0.154

47
C[C@H]([C@H]1CCC[C@@H]2CCO[C@H]21)n1cc(Cc2cncnc2)nc1Cl
H 3.49 -0.08 0.25
C -1.97 0.18 -2.83
H -2.59 1.43 -1.19
C 2.12 1.47 -1.31
H 1.67 -2.47 -0.27
H -2.08 -0.29 2.84
H -0.52 0.79 -4.27
C 0.34 0.92 -2.32
N -3.76 -0.26 -1.31
H 0.36 -0.89 2.97
H 3.28 1.21 2.13
C -0.16 1.67 2.44
H 2.49 -1.20 2.18
C -2.28 -1.02 -3.46
N 1.28 1.91 -2.21
O -0.08 -1.79 1.18
H 0.12 -1.03 -1.23
H -4.77 -2.03 -1.65
H -1.91 -1.82 0.24
C 0.63 -0.11 -1.46
C -0.82 1.05 -3.26
C -1.52 -1.67 1.24
C 2.26 0.90 2.38
C -2.77 0.51 -1.74
N -3.27 -1.82 -3.05
H -2.66 0.20 1.24
H 1.35 2.39 1.09
H -1.13 2.09 -3.28
H 3.28 -2.50 0.43
C 1.93 -0.42 1.65
H 2.26 0.69 3.45
C -3.96 -1.39 -1.99
H -1.71 -1.36 -4.32
C -1.83 -0.26 1.78
H 3.07 -1.99 -1.25
C -0.50 0.46 1.59
H 1.59 2.91 2.75
C 0.45 -0.69 1.89
C 2.63 -1.96 -0.26
N 1.78 0.26 -0.79
H -1.91 -2.45 1.89
Cl 3.52 2.31 -0.81
C 2.49 -0.52 0.22
H -0.39 0.73 0.54
C 1.29 2.06 2.13
H -0.26 1.41 3.50
H -0.83 2.50 2.23